# Computed heats of reaction (isolated molecules, 298.15 K, machine-learned potential, ±3 kJ/mol)

{"reaction": "C=COCC=COC(F)(F)F + 1,3-butadiene, C=CC=C = FC(F)(F)OC=CCOC1CC=CCC1", "reaction_enthalpy_kj_per_mol": -158, "delta_g_kj_per_mol": -95}
{"reaction": "C=COCC=COC(F)(F)F + hydrogen chloride, Cl = FC(F)(F)OC=CCOCCCl", "reaction_enthalpy_kj_per_mol": -42, "delta_g_kj_per_mol": 1}
{"reaction": "C=COCC=COC(F)(F)F + hydrogen bromide, Br = FC(F)(F)OC=CCOCCBr", "reaction_enthalpy_kj_per_mol": -52, "delta_g_kj_per_mol": -7}
{"reaction": "C=COCC=COC(F)(F)F + methane, C = methyl vinyl ether, C=COC + CC=COC(F)(F)F", "reaction_enthalpy_kj_per_mol": 12, "delta_g_kj_per_mol": 3}
{"reaction": "C=COCC=COC(F)(F)F + water, O = C=COCCC(O)OC(F)(F)F", "reaction_enthalpy_kj_per_mol": -82, "delta_g_kj_per_mol": -30}
{"reaction": "C=COCC=COC(F)(F)F + 1,3-butadiene, C=CC=C = C=COCC1CC=CCC1OC(F)(F)F", "reaction_enthalpy_kj_per_mol": -185, "delta_g_kj_per_mol": -120}
{"reaction": "C=COCC=COC(F)(F)F + bromine, BrBr = C=COCC(Br)C(Br)OC(F)(F)F", "reaction_enthalpy_kj_per_mol": -108, "delta_g_kj_per_mol": -55}
{"reaction": "C=COCC=COC(F)(F)F + bromine, BrBr = FC(F)(F)OC=CCOC(Br)CBr", "reaction_enthalpy_kj_per_mol": -119, "delta_g_kj_per_mol": -68}